# Deprotonation enthalpies of CP(C)C(C)(O)C#N (calculated, gas phase, 298.15 K, from a machine-learned potential, ±0.5 kcal/mol)

| ion formed | atom | deprotonation enthalpy (kcal/mol) |
| --- | --- | --- |
| CP(C)C(C)([O-])C#N | O | 347.4 |